**Reaction energies, computed (gas phase, 298.15 K, machine-learned potential, ±3 kJ/mol)**

| reaction | type | heat of reaction (kJ/mol) | ΔG (kJ/mol) |
| --- | --- | --- | --- |
| CC(=O)OC1CC(=O)N(C=O)C1 + ClCl = CC(=O)OC1CC(=O)N(C=O)C1Cl + Cl | chlorination of a saturated carbon | -120.9 | -118.4 |
| CC(=O)OC1CC(=O)N(C=O)C1 + C = CC + O=COC1CC(=O)N(C=O)C1 | exchange of groups with methane | 44.2 | 43.0 |
| CC(=O)OC1CC(=O)N(C=O)C1 + ClCl = CC(=O)OC1(Cl)CC(=O)N(C=O)C1 + Cl | chlorination of a saturated carbon | -112.9 | -108.7 |
| CC(=O)OC1CC(=O)N(C=O)C1 + OO = CC(=O)OC1CC(=O)N(C(=O)O)C1 + O | oxidation of the C(=O)-H group with hydrogen peroxide | -356.0 | -347.6 |
| C=CCS(=O)(=O)NCC(=O)O + Cl = O=C(O)CNS(=O)(=O)CCCCl | addition of hydrogen chloride to the C=C bond | -59.7 | -14.5 |
| C=CCS(=O)(=O)NCC(=O)O + BrBr = O=C(O)CNS(=O)(=O)CC(Br)CBr | addition of bromine to the C=C bond | -107.0 | -56.9 |
| C=CCS(=O)(=O)NCC(=O)O + [H][H] = CCCS(=O)(=O)NCC(=O)O | hydrogenation of the C=C bond | -129.7 | -92.9 |
| C=CCS(=O)(=O)NCC(=O)O + CN = C=CCS(=O)(=O)NCC(=O)NC + O | condensation of the acid with methylamine | -30.9 | -27.8 |
| NC(=O)n1cccn1 + O = N + O=C(O)n1cccn1 | hydrolysis of the C(=O)-N bond | 19.7 | 22.4 |
| NC(=O)n1cccn1 + ClCl = NC(=O)n1cc(Cl)cn1 + Cl | chlorination of the aromatic ring | -105.4 | -103.7 |
| NC(=O)n1cccn1 + O[N+](=O)[O-] = NC(=O)n1cc([N+](=O)[O-])cn1 + O | nitration of the aromatic ring with nitric acid | -108.6 | -102.8 |
| NC(=O)n1cccn1 + O[N+](=O)[O-] = NC(=O)n1ccc([N+](=O)[O-])n1 + O | nitration of the aromatic ring with nitric acid | -105.5 | -99.6 |
| C=NCCc1ccccc1 + ClCl = C=NCC(Cl)c1ccccc1 + Cl | chlorination of a saturated carbon | -122.5 | -119.8 |
| C=NCCc1ccccc1 + O[N+](=O)[O-] = C=NCCc1cccc([N+](=O)[O-])c1 + O | nitration of the aromatic ring with nitric acid | -130.0 | -123.2 |
| C=NCCc1ccccc1 + [H][H] = CNCCc1ccccc1 | hydrogenation of the C=N bond | -98.4 | -62.1 |
| C=NCCc1ccccc1 + C = C=NCC + Cc1ccccc1 | exchange of groups with methane | 14.0 | 2.4 |
| CS(=O)(=O)CC(=O)CC#N + ClCl = N#CCC(=O)CS(=O)(=O)CCl + Cl | chlorination of a saturated carbon | -93.0 | -90.1 |
| CS(=O)(=O)CC(=O)CC#N + ClCl = CS(=O)(=O)CC(=O)C(Cl)C#N + Cl | chlorination of a saturated carbon | -85.2 | -82.6 |
| CS(=O)(=O)CC(=O)CC#N + CN = CN=C(CC#N)CS(C)(=O)=O + O | imine formation with methylamine | -12.9 | -8.4 |
| CS(=O)(=O)CC(=O)CC#N + C = CCS(C)(=O)=O + N#CCC=O | exchange of groups with methane | 32.9 | 20.3 |
| [C-]#[N+]CC=O = N#CCC=O | rearrangement of the isocyanide to the nitrile | -96.6 | -95.5 |
| [C-]#[N+]CC=O + C#N = [C-]#[N+]CC(O)C#N | addition of hydrogen cyanide to the carbonyl group | -58.4 | -10.3 |
| [C-]#[N+]CC=O + ClCl = [C-]#[N+]C(Cl)C=O + Cl | chlorination of a saturated carbon | -96.0 | -93.4 |
| [C-]#[N+]CC=O + C = C=O + [C-]#[N+]CC | exchange of groups with methane | 24.4 | 21.9 |